**Enthalpies of homolysis (calculated, isolated molecules, 298.15 K, machine-learned potential, ±0.02 eV)**

CC(CCN)C(=O)O:

{"bond": "C-C", "radicals_formed": "C[CH]C(=O)O + [CH2]CN", "enthalpy_of_homolysis_ev": 3.607}
{"bond": "C-C", "radicals_formed": "methyl radical ([CH3]) + NCC[CH]C(=O)O", "enthalpy_of_homolysis_ev": 3.627}
{"bond": "C-C", "radicals_formed": "[CH2]C(C)C(=O)O + [CH2]N", "enthalpy_of_homolysis_ev": 3.634}
{"bond": "C-N", "radicals_formed": "[CH2]CC(C)C(=O)O + amino radical ([NH2])", "enthalpy_of_homolysis_ev": 3.764}
{"bond": "C-H", "radicals_formed": "C[C](CCN)C(=O)O + hydrogen atom ([H])", "enthalpy_of_homolysis_ev": 3.928}
{"bond": "C-H", "radicals_formed": "CC(C[CH]N)C(=O)O + hydrogen atom ([H])", "enthalpy_of_homolysis_ev": 3.979}
{"bond": "C-C", "radicals_formed": "C[CH]CCN + O=[C]O", "enthalpy_of_homolysis_ev": 4.000}
{"bond": "C-H", "radicals_formed": "CC([CH]CN)C(=O)O + hydrogen atom ([H])", "enthalpy_of_homolysis_ev": 4.251}
{"bond": "N-H", "radicals_formed": "CC(CC[NH])C(=O)O + hydrogen atom ([H])", "enthalpy_of_homolysis_ev": 4.330}
{"bond": "C-H", "radicals_formed": "[CH2]C(CCN)C(=O)O + hydrogen atom ([H])", "enthalpy_of_homolysis_ev": 4.440}
{"bond": "O-H", "radicals_formed": "CC(CCN)C([O])=O + hydrogen atom ([H])", "enthalpy_of_homolysis_ev": 4.740}
{"bond": "C-O", "radicals_formed": "CC([C]=O)CCN + hydroxyl radical ([OH])", "enthalpy_of_homolysis_ev": 4.770}

C#CC1CCC(OC(C)=O)CC1:

{"bond": "C-H", "radicals_formed": "C#C[C]1CCC(OC(C)=O)CC1 + hydrogen atom ([H])", "enthalpy_of_homolysis_ev": 3.799}
{"bond": "C-O", "radicals_formed": "C#CC1CC[CH]CC1 + CC([O])=O", "enthalpy_of_homolysis_ev": 3.940}
{"bond": "C-C", "radicals_formed": "C#CC1CCC(O[C]=O)CC1 + methyl radical ([CH3])", "enthalpy_of_homolysis_ev": 4.055}
{"bond": "C-H", "radicals_formed": "C#CC1CCC(OC([CH2])=O)CC1 + hydrogen atom ([H])", "enthalpy_of_homolysis_ev": 4.274}
{"bond": "C-H", "radicals_formed": "C#CC1CC[C](OC(C)=O)CC1 + hydrogen atom ([H])", "enthalpy_of_homolysis_ev": 4.315}
{"bond": "C-H", "radicals_formed": "C#CC1C[CH]C(OC(C)=O)CC1 + hydrogen atom ([H])", "enthalpy_of_homolysis_ev": 4.339}
{"bond": "C-H", "radicals_formed": "C#CC1[CH]CC(OC(C)=O)CC1 + hydrogen atom ([H])", "enthalpy_of_homolysis_ev": 4.342}
{"bond": "C-O", "radicals_formed": "C#CC1CCC([O])CC1 + acetyl radical (C[C]=O)", "enthalpy_of_homolysis_ev": 4.372}
{"bond": "C-C", "radicals_formed": "[C]#C + CC(=O)OC1CC[CH]CC1", "enthalpy_of_homolysis_ev": 5.399}
{"bond": "C-H", "radicals_formed": "[C]#CC1CCC(OC(C)=O)CC1 + hydrogen atom ([H])", "enthalpy_of_homolysis_ev": 5.770}

CC(C)c1cccc(C(=O)NCF)c1:

{"bond": "C-C", "radicals_formed": "methyl radical ([CH3]) + C[CH]c1cccc(C(=O)NCF)c1", "enthalpy_of_homolysis_ev": 3.324}
{"bond": "C-H", "radicals_formed": "C[C](C)c1cccc(C(=O)NCF)c1 + hydrogen atom ([H])", "enthalpy_of_homolysis_ev": 3.759}
{"bond": "C-N", "radicals_formed": "CC(C)c1cccc([C]=O)c1 + [NH]CF", "enthalpy_of_homolysis_ev": 4.111}
{"bond": "C-H", "radicals_formed": "CC(C)c1cccc(C(=O)N[CH]F)c1 + hydrogen atom ([H])", "enthalpy_of_homolysis_ev": 4.267}
{"bond": "C-N", "radicals_formed": "CC(C)c1cccc(C([NH])=O)c1 + [CH2]F", "enthalpy_of_homolysis_ev": 4.298}
{"bond": "C-C", "radicals_formed": "isopropyl radical (C[CH]C) + O=C(NCF)c1c[c]ccc1", "enthalpy_of_homolysis_ev": 4.396}
{"bond": "C-H", "radicals_formed": "[CH2]C(C)c1cccc(C(=O)NCF)c1 + hydrogen atom ([H])", "enthalpy_of_homolysis_ev": 4.398}
{"bond": "C-C", "radicals_formed": "CC(C)c1c[c]ccc1 + O=[C]NCF", "enthalpy_of_homolysis_ev": 4.408}
{"bond": "N-H", "radicals_formed": "CC(C)c1cccc(C(=O)[N]CF)c1 + hydrogen atom ([H])", "enthalpy_of_homolysis_ev": 4.674}
{"bond": "C-F", "radicals_formed": "[CH2]NC(=O)c1cccc(C(C)C)c1 + fluorine atom ([F])", "enthalpy_of_homolysis_ev": 4.705}
{"bond": "C-H", "radicals_formed": "CC(C)c1[c]c(C(=O)NCF)ccc1 + hydrogen atom ([H])", "enthalpy_of_homolysis_ev": 4.769}
{"bond": "C-H", "radicals_formed": "CC(C)c1cc[c]c(C(=O)NCF)c1 + hydrogen atom ([H])", "enthalpy_of_homolysis_ev": 4.804}
{"bond": "C-H", "radicals_formed": "CC(C)c1[c]ccc(C(=O)NCF)c1 + hydrogen atom ([H])", "enthalpy_of_homolysis_ev": 4.889}
{"bond": "C-H", "radicals_formed": "CC(C)c1c[c]cc(C(=O)NCF)c1 + hydrogen atom ([H])", "enthalpy_of_homolysis_ev": 4.891}

COC(=O)C1CCN(NC(C)=O)CC1:

{"bond": "N-N", "radicals_formed": "COC(=O)C1CC[N]CC1 + CC([NH])=O", "enthalpy_of_homolysis_ev": 3.155}
{"bond": "C-N", "radicals_formed": "COC(=O)C1CCN([NH])CC1 + acetyl radical (C[C]=O)", "enthalpy_of_homolysis_ev": 3.307}
{"bond": "N-H", "radicals_formed": "COC(=O)C1CCN([N]C(C)=O)CC1 + hydrogen atom ([H])", "enthalpy_of_homolysis_ev": 3.670}
{"bond": "C-C", "radicals_formed": "COC(=O)C1CCN(N[C]=O)CC1 + methyl radical ([CH3])", "enthalpy_of_homolysis_ev": 3.790}
{"bond": "C-O", "radicals_formed": "methyl radical ([CH3]) + CC(=O)NN1CCC(C([O])=O)CC1", "enthalpy_of_homolysis_ev": 3.808}
{"bond": "C-H", "radicals_formed": "COC(=O)[C]1CCN(NC(C)=O)CC1 + hydrogen atom ([H])", "enthalpy_of_homolysis_ev": 3.972}
{"bond": "C-C", "radicals_formed": "CO[C]=O + CC(=O)NN1CC[CH]CC1", "enthalpy_of_homolysis_ev": 4.021}
{"bond": "C-H", "radicals_formed": "COC(=O)C1C[CH]N(NC(C)=O)CC1 + hydrogen atom ([H])", "enthalpy_of_homolysis_ev": 4.071}
{"bond": "C-H", "radicals_formed": "[CH2]C(=O)NN1CCC(C(=O)OC)CC1 + hydrogen atom ([H])", "enthalpy_of_homolysis_ev": 4.261}
{"bond": "C-H", "radicals_formed": "[CH2]OC(=O)C1CCN(NC(C)=O)CC1 + hydrogen atom ([H])", "enthalpy_of_homolysis_ev": 4.328}
{"bond": "C-O", "radicals_formed": "methoxy radical (C[O]) + CC(=O)NN1CCC([C]=O)CC1", "enthalpy_of_homolysis_ev": 4.366}
{"bond": "C-H", "radicals_formed": "COC(=O)C1[CH]CN(NC(C)=O)CC1 + hydrogen atom ([H])", "enthalpy_of_homolysis_ev": 4.380}

C#CCc1cccc(C#C)c1:

{"bond": "C-H", "radicals_formed": "C#C[CH]c1cccc(C#C)c1 + hydrogen atom ([H])", "enthalpy_of_homolysis_ev": 3.427}
{"bond": "C-C", "radicals_formed": "C#C[CH2] + C#Cc1c[c]ccc1", "enthalpy_of_homolysis_ev": 3.930}
{"bond": "C-C", "radicals_formed": "[C]#C + C#Cc1cccc([CH2])c1", "enthalpy_of_homolysis_ev": 4.842}
{"bond": "C-H", "radicals_formed": "C#CCc1c[c]cc(C#C)c1 + hydrogen atom ([H])", "enthalpy_of_homolysis_ev": 4.897}
{"bond": "C-H", "radicals_formed": "C#CCc1[c]ccc(C#C)c1 + hydrogen atom ([H])", "enthalpy_of_homolysis_ev": 4.909}
{"bond": "C-H", "radicals_formed": "C#CCc1[c]c(C#C)ccc1 + hydrogen atom ([H])", "enthalpy_of_homolysis_ev": 4.910}
{"bond": "C-H", "radicals_formed": "C#CCc1cc[c]c(C#C)c1 + hydrogen atom ([H])", "enthalpy_of_homolysis_ev": 4.955}
{"bond": "C-H", "radicals_formed": "[C]#Cc1cccc(CC#C)c1 + hydrogen atom ([H])", "enthalpy_of_homolysis_ev": 5.643}
{"bond": "C-H", "radicals_formed": "[C]#CCc1cccc(C#C)c1 + hydrogen atom ([H])", "enthalpy_of_homolysis_ev": 5.783}
{"bond": "C-C", "radicals_formed": "C#CCc1c[c]ccc1 + [C]#C", "enthalpy_of_homolysis_ev": 6.027}

OC1CN(C2CC2)CCO1:

{"bond": "C-N", "radicals_formed": "OC1C[N]CCO1 + [CH]1CC1", "enthalpy_of_homolysis_ev": 4.035}
{"bond": "C-H", "radicals_formed": "OC1CN(C2CC2)[CH]CO1 + hydrogen atom ([H])", "enthalpy_of_homolysis_ev": 4.102}
{"bond": "C-H", "radicals_formed": "OC1[CH]N(C2CC2)CCO1 + hydrogen atom ([H])", "enthalpy_of_homolysis_ev": 4.148}
{"bond": "C-H", "radicals_formed": "O[C]1CN(C2CC2)CCO1 + hydrogen atom ([H])", "enthalpy_of_homolysis_ev": 4.154}
{"bond": "C-H", "radicals_formed": "OC1CN(C2CC2)C[CH]O1 + hydrogen atom ([H])", "enthalpy_of_homolysis_ev": 4.187}
{"bond": "C-O", "radicals_formed": "hydroxyl radical ([OH]) + [CH]1CN(C2CC2)CCO1", "enthalpy_of_homolysis_ev": 4.356}
{"bond": "C-H", "radicals_formed": "OC1CN([C]2CC2)CCO1 + hydrogen atom ([H])", "enthalpy_of_homolysis_ev": 4.364}
{"bond": "O-H", "radicals_formed": "[O]C1CN(C2CC2)CCO1 + hydrogen atom ([H])", "enthalpy_of_homolysis_ev": 4.556}
{"bond": "C-H", "radicals_formed": "OC1CN(C2[CH]C2)CCO1 + hydrogen atom ([H])", "enthalpy_of_homolysis_ev": 4.752}

C=C(C)C1C=CCCC1C(=C)C:

{"bond": "C-H", "radicals_formed": "C=C(C)[C]1C=CCCC1C(=C)C + hydrogen atom ([H])", "enthalpy_of_homolysis_ev": 3.283}
{"bond": "C-C", "radicals_formed": "C=[C]C + C=C(C)C1[CH]C=CCC1", "enthalpy_of_homolysis_ev": 3.589}
{"bond": "C-H", "radicals_formed": "C=C(C)C1C=C[CH]CC1C(=C)C + hydrogen atom ([H])", "enthalpy_of_homolysis_ev": 3.629}
{"bond": "C-H", "radicals_formed": "C=C(C)[C]1CCC=CC1C(=C)C + hydrogen atom ([H])", "enthalpy_of_homolysis_ev": 3.739}
{"bond": "C-H", "radicals_formed": "[CH2]C(=C)C1CCC=CC1C(=C)C + hydrogen atom ([H])", "enthalpy_of_homolysis_ev": 3.841}
{"bond": "C-H", "radicals_formed": "[CH2]C(=C)C1C=CCCC1C(=C)C + hydrogen atom ([H])", "enthalpy_of_homolysis_ev": 3.872}
{"bond": "C-C", "radicals_formed": "C=C(C)C1[CH]CCC=C1 + C=[C]C", "enthalpy_of_homolysis_ev": 4.225}
{"bond": "C-H", "radicals_formed": "C=C(C)C1[CH]CC=CC1C(=C)C + hydrogen atom ([H])", "enthalpy_of_homolysis_ev": 4.290}
{"bond": "C-C", "radicals_formed": "C=[C]C1CCC=CC1C(=C)C + methyl radical ([CH3])", "enthalpy_of_homolysis_ev": 4.300}
{"bond": "C-C", "radicals_formed": "C=[C]C1C=CCCC1C(=C)C + methyl radical ([CH3])", "enthalpy_of_homolysis_ev": 4.327}
{"bond": "C-H", "radicals_formed": "C=C(C)C1C=[C]CCC1C(=C)C + hydrogen atom ([H])", "enthalpy_of_homolysis_ev": 4.739}
{"bond": "C-H", "radicals_formed": "C=C(C)C1[C]=CCCC1C(=C)C + hydrogen atom ([H])", "enthalpy_of_homolysis_ev": 4.758}
{"bond": "C-H", "radicals_formed": "[CH]=C(C)C1C=CCCC1C(=C)C + hydrogen atom ([H])", "enthalpy_of_homolysis_ev": 4.855}
{"bond": "C-H", "radicals_formed": "[CH]=C(C)C1CCC=CC1C(=C)C + hydrogen atom ([H])", "enthalpy_of_homolysis_ev": 4.857}

O=CC1CCCCC1Cc1ccccc1:

{"bond": "C-C", "radicals_formed": "O=CC1[CH]CCCC1 + benzyl radical ([CH2]c1ccccc1)", "enthalpy_of_homolysis_ev": 3.336}
{"bond": "C-C", "radicals_formed": "formyl radical ([CH]=O) + [CH]1CCCCC1Cc1ccccc1", "enthalpy_of_homolysis_ev": 3.568}
{"bond": "C-H", "radicals_formed": "O=C[C]1CCCCC1Cc1ccccc1 + hydrogen atom ([H])", "enthalpy_of_homolysis_ev": 3.788}
{"bond": "C-H", "radicals_formed": "O=[C]C1CCCCC1Cc1ccccc1 + hydrogen atom ([H])", "enthalpy_of_homolysis_ev": 3.827}
{"bond": "C-H", "radicals_formed": "O=CC1CCCCC1[CH]c1ccccc1 + hydrogen atom ([H])", "enthalpy_of_homolysis_ev": 3.890}
{"bond": "C-H", "radicals_formed": "O=CC1CCCC[C]1Cc1ccccc1 + hydrogen atom ([H])", "enthalpy_of_homolysis_ev": 4.174}
{"bond": "C-H", "radicals_formed": "O=CC1[CH]CCCC1Cc1ccccc1 + hydrogen atom ([H])", "enthalpy_of_homolysis_ev": 4.275}
{"bond": "C-H", "radicals_formed": "O=CC1CCC[CH]C1Cc1ccccc1 + hydrogen atom ([H])", "enthalpy_of_homolysis_ev": 4.290}
{"bond": "C-H", "radicals_formed": "O=CC1CC[CH]CC1Cc1ccccc1 + hydrogen atom ([H])", "enthalpy_of_homolysis_ev": 4.291}
{"bond": "C-H", "radicals_formed": "O=CC1C[CH]CCC1Cc1ccccc1 + hydrogen atom ([H])", "enthalpy_of_homolysis_ev": 4.293}
{"bond": "C-C", "radicals_formed": "[CH2]C1CCCCC1C=O + phenyl radical ([c]1ccccc1)", "enthalpy_of_homolysis_ev": 4.470}
{"bond": "C-H", "radicals_formed": "O=CC1CCCCC1Cc1c[c]ccc1 + hydrogen atom ([H])", "enthalpy_of_homolysis_ev": 4.855}
{"bond": "C-H", "radicals_formed": "O=CC1CCCCC1Cc1[c]cccc1 + hydrogen atom ([H])", "enthalpy_of_homolysis_ev": 4.863}
{"bond": "C-H", "radicals_formed": "O=CC1CCCCC1Cc1cc[c]cc1 + hydrogen atom ([H])", "enthalpy_of_homolysis_ev": 4.874}